Conformers (calculated, isolated molecules, atoms numbered as in the SMILES, hydrogens last, ±0.4 kJ/mol)

COC[C@](O)(S)C#N

conformer: shape | relative energy (kJ/mol)
1: C1-O2-C3-C4 -177°; O2-C3-C4-O5 59°; C3-C4-O5-H14 -53°; C3-C4-S6-H15 -168° | 0.00
2: C1-O2-C3-C4 -95°; O2-C3-C4-O5 68°; C3-C4-O5-H14 -165°; C3-C4-S6-H15 46° | 1.47
3: C1-O2-C3-C4 178°; O2-C3-C4-O5 -51°; C3-C4-O5-H14 44°; C3-C4-S6-H15 -164°; hydrogen bond O5-H···O2 2.14 Å | 2.18
4: C1-O2-C3-C4 -178°; O2-C3-C4-O5 58°; C3-C4-O5-H14 -48°; C3-C4-S6-H15 44°; hydrogen bond O5-H···O2 2.23 Å | 2.37
5: C1-O2-C3-C4 -178°; O2-C3-C4-O5 69°; C3-C4-O5-H14 -165°; C3-C4-S6-H15 49° | 2.98

CN(C)N1C[C@H](N)CC1=O

1: C1-N2-N4-C5 -116°; C5-C6-N7-H20 -173° | 0.00
2: C1-N2-N4-C5 -105°; C5-C6-N7-H20 60° | 0.74
3: C1-N2-N4-C5 -125°; C5-C6-N7-H20 -68° | 1.15
4: C1-N2-N4-C5 107°; C5-C6-N7-H20 63° | 1.64
5: C1-N2-N4-C5 64°; C5-C6-N7-H20 -176° | 11.77

N[C@H]1CC[C@H](C#CCCc2ccccc2)NCS1

1: H19-N1-C2-C3 173°; C7-C8-C9-C10 -51°; C8-C9-C10-C11 138° | 0.00
2: H19-N1-C2-C3 -174°; C7-C8-C9-C10 56°; C8-C9-C10-C11 -97° | 4.61
3: H19-N1-C2-C3 -65°; C7-C8-C9-C10 -63°; C8-C9-C10-C11 -86° | 5.51
4: H19-N1-C2-C3 -175°; C7-C8-C9-C10 -180°; C8-C9-C10-C11 -88° | 10.42

N[C@H]1CC[C@@H](C#CCCc2ccccc2)NCS1

1: H19-N1-C2-C3 -71°; C7-C8-C9-C10 55°; C8-C9-C10-C11 76°; hydrogen bond N1-H···N16 2.25 Å | 0.00
2: H19-N1-C2-C3 -64°; C7-C8-C9-C10 56°; C8-C9-C10-C11 -105° | 0.62
3: H19-N1-C2-C3 -63°; C7-C8-C9-C10 -64°; C8-C9-C10-C11 -87° | 8.85
4: H19-N1-C2-C3 -64°; C7-C8-C9-C10 178°; C8-C9-C10-C11 -91° | 9.86
5: H19-N1-C2-C3 -70°; C7-C8-C9-C10 -180°; C8-C9-C10-C11 177°; hydrogen bond N1-H···N16 2.26 Å | 11.69